Calculated geometry and vibrations of C#C/C=C/C=N\OC, C6H7NO (gas phase, Å, at the energy minimum)

15
C#C/C=C/C=N\OC
C 3.48 1.77 1.64
C 2.73 1.42 0.76
C 1.86 1.03 -0.29
C 0.69 0.38 -0.09
C -0.15 0.01 -1.21
N -1.28 -0.60 -1.16
O -1.65 -0.91 0.14
C -2.90 -1.58 0.09
H 4.13 2.08 2.42
H 2.17 1.27 -1.30
H 0.37 0.12 0.91
H 0.17 0.26 -2.21
H -2.81 -2.51 -0.48
H -3.15 -1.80 1.13
H -3.66 -0.95 -0.35

Harmonic vibrations (cm^-1): 78, 89, 128, 141, 198, 209, 343, 376, 387, 543, 558, 631, 655, 720, 848, 899, 911, 993, 1027, 1107, 1168, 1186, 1223, 1275, 1320, 1351, 1471, 1491, 1516, 1624, 1663, 2156, 3044, 3123, 3158, 3161, 3179, 3226, 3462
Zero-point energy: 72.4 kcal/mol
Entropy at 298.15 K (vibrations below 60 cm^-1 counted as 60): 388.1 J/(mol K)
Rotational constants (GHz): 7.395, 0.762, 0.694